**Computed vibrations of CC(C)[C@@H]1C[C@@H](Br)C[C@@H]1C(C)C, C11H21Br (isolated molecules, harmonic)**

Frequencies (harmonic, cm-1): 43, 84, 93, 122, 154, 166, 189, 227, 233, 252, 257, 292, 320, 341, 354, 376, 422, 448, 492, 531, 561, 647, 718, 757, 862, 894, 907, 920, 929, 933, 948, 967, 974, 976, 1004, 1026, 1078, 1098, 1119, 1135, 1148, 1174, 1196, 1200, 1211, 1221, 1258, 1263, 1294, 1306, 1328, 1341, 1347, 1350, 1365, 1378, 1390, 1405, 1408, 1413, 1423, 1427, 1479, 1490, 1495, 1497, 1499, 1505, 1512, 1515, 1519, 1521, 2998, 3026, 3028, 3028, 3034, 3038, 3041, 3043, 3047, 3058, 3097, 3099, 3103, 3104, 3108, 3113, 3115, 3121, 3123, 3126, 3137
Zero-point energy: 189.2 kcal/mol
Entropy at 298.15 K (vibrations below 60 cm^-1 counted as 60): 488.8 J/(mol K)
Rotational constants (GHz): 0.841, 0.438, 0.338